**Electron affinities of radicals (computed, gas phase, 298.15 K, machine-learned potential, ±2 kJ/mol)**

radical: anion, electron affinity (kJ/mol)
- [CH2]S(=O)(=O)c1cccnc1C=O: [CH2-]S(=O)(=O)c1cccnc1C=O, 265
- [CH2]S(=O)(=O)c1cccnc1F: [CH2-]S(=O)(=O)c1cccnc1F, 259